Calculated enthalpies of isomers (gas phase, 298.15 K, machine-learned potential, ±1.2 kJ/mol)

C9H11FN2:

isomer: relative enthalpy (kJ/mol)
Nc1ccc([C@@H]2N[C@@H]2CF)cc1: 0.7
Nc1ccc([C@@H]2N[C@H]2CF)cc1: 0.0

C4H9BOS:

CSCBC(C)=O: 0.0
C=CBC[S@@](C)=O: 73.6
C=CCB[S@@](C)=O: 78.4

C14H29N3O4S:

CN[C@@H]1C[C@@H](S(C)(=O)=O)[C@@H]([N+](=O)[O-])[C@@](N(C)C)(C(C)(C)C)C1: 9.2
CN[C@@H]1C[C@@H](S(C)(=O)=O)[C@H]([N+](=O)[O-])[C@](N(C)C)(C(C)(C)C)C1: 0.0

C8H15FN4O2S:

C[C@@](CF)(c1nonc1N)[C@@](O)(S)CCN: 2.7
C[C@@](CF)(c1nonc1N)[C@](O)(S)CCN: 0.0

C16H34BN3O3Si:

C[Si](C)(C)N1CCC[C@@H](/C(=N\O)NCC2CCCCC2)[C@@H]1B(O)O: 0.0
C[Si](C)(C)N1CCC[C@@H](/C(=N\O)NCC2CCCCC2)[C@H]1B(O)O: 24.4

C8H10O2:

C#C[C@@H](C=C)O/C=C\CO: 5.3
C#C[C@@H](C=C)O/C=C/CO: 0.0